Enthalpies of homolysis (calculated, gas phase, 298.15 K, some bonds left out, ±0.5 kcal/mol)

CNC(N)=O

bond,radicals formed,enthalpy of homolysis (kcal/mol)
C-N,[CH3] + [NH]C(N)=O,90.3
C-H,[CH2]NC(N)=O + [H],93.9
C-N,C[NH] + N[C]=O,93.9
C-N,CN[C]=O + [NH2],96.5
N-H,C[N]C(N)=O + [H],102.5
N-H,CNC([NH])=O + [H],107.2

COCNC(=O)NCN

bond,radicals formed,enthalpy of homolysis (kcal/mol)
C-N,[CH2]NC(=O)NCOC + [NH2],83.8
C-O,C[O] + [CH2]NC(=O)NCN,84.4
C-O,[CH3] + NCNC(=O)NC[O],85.3
C-N,COCNC([NH])=O + [CH2]N,89.1
C-N,[CH2]OC + [NH]C(=O)NCN,92.3
C-H,COCNC(=O)N[CH]N + [H],94.8
C-N,COCN[C]=O + [NH]CN,95.7
C-N,COC[NH] + NCN[C]=O,96.1
C-H,CO[CH]NC(=O)NCN + [H],97.2
C-H,[CH2]OCNC(=O)NCN + [H],97.7
N-H,COCNC(=O)NC[NH] + [H],102.7
N-H,COCNC(=O)[N]CN + [H],104.7
N-H,COC[N]C(=O)NCN + [H],104.7

COCNC(=O)NCO

bond,radicals formed,enthalpy of homolysis (kcal/mol)
C-O,C[O] + [CH2]NC(=O)NCO,83.5
C-O,[CH3] + [O]CNC(=O)NCO,84.6
C-N,[CH2]OC + [NH]C(=O)NCO,92.9
C-O,[CH2]NC(=O)NCOC + [OH],93.9
C-N,COCNC([NH])=O + [CH2]O,94.9
C-H,COCNC(=O)N[CH]O + [H],95.1
C-H,CO[CH]NC(=O)NCO + [H],95.9
C-N,COCN[C]=O + [NH]CO,96.7
C-H,[CH2]OCNC(=O)NCO + [H],97.0
C-N,COC[NH] + O=[C]NCO,97.6
N-H,COCNC(=O)[N]CO + [H],104.8
N-H,COC[N]C(=O)NCO + [H],105.6
O-H,COCNC(=O)NC[O] + [H],107.9

COCNC(N)=O

bond,radicals formed,enthalpy of homolysis (kcal/mol)
C-O,C[O] + [CH2]NC(N)=O,84.0
C-O,[CH3] + NC(=O)NC[O],84.9
C-N,[CH2]OC + [NH]C(N)=O,93.0
C-N,COC[NH] + N[C]=O,95.8
C-H,CO[CH]NC(N)=O + [H],97.0
C-H,[CH2]OCNC(N)=O + [H],97.5
C-N,COCN[C]=O + [NH2],97.6
N-H,COC[N]C(N)=O + [H],105.7
N-H,COCNC([NH])=O + [H],109.0

CONC(=O)NB(O)O

bond,radicals formed,enthalpy of homolysis (kcal/mol)
C-O,[CH3] + [O]NC(=O)NB(O)O,55.4
N-O,C[O] + [NH]C(=O)NB(O)O,60.9
C-N,CO[NH] + O=[C]NB(O)O,79.1
N-H,CO[N]C(=O)NB(O)O + [H],87.4
C-H,[CH2]ONC(=O)NB(O)O + [H],98.7
C-N,CON[C]=O + [NH]B(O)O,113.7
N-H,CONC(=O)[N]B(O)O + [H],119.5
O-H,CONC(=O)NB([O])O + [H],120.9
B-N,CONC([NH])=O + O[B]O,139.4
B-O,CONC(=O)N[B]O + [OH],151.1

CONC(=O)NBr

bond,radicals formed,enthalpy of homolysis (kcal/mol)
Br-N,CONC([NH])=O + [Br],53.4
C-O,[CH3] + [O]NC(=O)NBr,55.6
N-O,C[O] + [NH]C(=O)NBr,59.3
C-N,CON[C]=O + [NH]Br,82.1
N-H,CO[N]C(=O)NBr + [H],87.0
N-H,CONC(=O)[N]Br + [H],96.1
C-H,[CH2]ONC(=O)NBr + [H],98.9